# Conformers, computed (gas phase, atoms numbered as in the SMILES, hydrogens last, ±0.1 kcal/mol)

## CS/C=C/C=C\C=C\CCO

{"conformer": "1", "shape": "C1-S2-C3-C4 -179°; C3-C4-C5-C6 180°; C5-C6-C7-C8 180°; C7-C8-C9-C10 -110°; C8-C9-C10-O11 -61°", "delta_e_kcal_per_mol": 0.00}
{"conformer": "2", "shape": "C1-S2-C3-C4 -180°; C3-C4-C5-C6 -180°; C5-C6-C7-C8 -180°; C7-C8-C9-C10 -116°; C8-C9-C10-O11 -177°", "delta_e_kcal_per_mol": 0.00}
{"conformer": "3", "shape": "C1-S2-C3-C4 175°; C3-C4-C5-C6 -179°; C5-C6-C7-C8 180°; C7-C8-C9-C10 120°; C8-C9-C10-O11 -66°", "delta_e_kcal_per_mol": 0.59}
{"conformer": "4", "shape": "C1-S2-C3-C4 177°; C3-C4-C5-C6 -179°; C5-C6-C7-C8 -180°; C7-C8-C9-C10 6°; C8-C9-C10-O11 -69°", "delta_e_kcal_per_mol": 0.94}
{"conformer": "5", "shape": "C1-S2-C3-C4 154°; C3-C4-C5-C6 177°; C5-C6-C7-C8 -41°; C7-C8-C9-C10 -105°; C8-C9-C10-O11 64°", "delta_e_kcal_per_mol": 1.59}

## CS/C=C/C=C/C=C/NC(C)=O

{"conformer": "1", "shape": "C1-S2-C3-C4 -147°; C3-C4-C5-C6 180°; C5-C6-C7-C8 -180°; C7-C8-N9-C10 -179°; C8-N9-C10-C11 179°", "delta_e_kcal_per_mol": 0.00}
{"conformer": "2", "shape": "C1-S2-C3-C4 179°; C3-C4-C5-C6 180°; C5-C6-C7-C8 -180°; C7-C8-N9-C10 -180°; C8-N9-C10-C11 178°", "delta_e_kcal_per_mol": 0.25}
{"conformer": "3", "shape": "C1-S2-C3-C4 151°; C3-C4-C5-C6 -179°; C5-C6-C7-C8 -179°; C7-C8-N9-C10 -178°; C8-N9-C10-C11 0°", "delta_e_kcal_per_mol": 1.27}
{"conformer": "4", "shape": "C1-S2-C3-C4 180°; C3-C4-C5-C6 180°; C5-C6-C7-C8 179°; C7-C8-N9-C10 -2°; C8-N9-C10-C11 -177°", "delta_e_kcal_per_mol": 2.08}
{"conformer": "5", "shape": "C1-S2-C3-C4 -147°; C3-C4-C5-C6 24°; C5-C6-C7-C8 -180°; C7-C8-N9-C10 180°; C8-N9-C10-C11 -179°", "delta_e_kcal_per_mol": 2.72}